## Electron affinities of radicals (calculated, isolated molecules, 298.15 K, ±0.5 kcal/mol)

radical: anion, electron affinity (kcal/mol)
C#CCNC(=O)[C](N)S: C#CCNC(=O)[C-](N)S, 30.3
COC=C[O]: COC=C[O-], 34.2
[NH][SiH2]CCN: [NH-][SiH2]CCN, 51.1
[CH2]S(=O)(=O)C=CCC: [CH2-]S(=O)(=O)C=CCC, 51.3
O=C(O)[CH]C(CO)CO: O=C(O)[CH-]C(CO)CO, 55.3
CN(CBr)C(=O)C[S]: CN(CBr)C(=O)C[S-], 64.3
C#CCNC(=O)C(N)[S]: C#CCNC(=O)C(N)[S-], 65.0
[C]#CCNC(=O)C(N)S: [C-]#CCNC(=O)C(N)S, 78.8
C#CC[N]C(=O)C(N)S: C#CC[N-]C(=O)C(N)S, 79.1
[O]C(=O)CC(CO)CO: O=C([O-])CC(CO)CO, 90.7